# Calculated isomers of C7H14ClNO2 (isolated molecules, 298.15 K, from a machine-learned potential, ±2 kJ/mol)

isomer: relative enthalpy (kJ/mol)
CC(C)(C)COC(=O)NCCl: 0
COC(=O)CC[C@H](Cl)N(C)C: 76
CC(C)C[C@H](Cl)CC[N+](=O)[O-]: 297